Bonds broken and formed, computed (isolated molecules, 298.15 K, bond dissociation enthalpies in kcal/mol, ±0.8 kcal/mol)

O=C(c1nnno1)N(C=Cc1ccccc1)c1ccccc1 + chlorine (ClCl) -> O=C(c1nnno1)N(C=Cc1ccccc1)c1cccc(Cl)c1 + hydrogen chloride (Cl): ΔH -28.2 kcal/mol
  broken: C-H in O=C(c1nnno1)N(C=Cc1ccccc1)c1ccccc1 113.4, Cl-Cl in chlorine (ClCl) 57.8
  formed: C-Cl in O=C(c1nnno1)N(C=Cc1ccccc1)c1cccc(Cl)c1 96.4, H-Cl in hydrogen chloride (Cl) 103.0